A distorted molecule, calculated positions (Å), displacements from the relaxed shape (Å), forces (eV/Å, ±0.009) and work on the way back, half of force times distance (eV). Atoms in the order of the SMILES, hydrogens last

Nc1ccc(CC(=O)OCC(F)(F)F)cc1:

atom	x (Å)	y (Å)	z (Å)	dx (Å)	dy (Å)	dz (Å)	Fx (eV/Å)	Fy (eV/Å)	Fz (eV/Å)	work (eV)
N1	2.402	2.861	-2.326	0.000	0.000	0.000	-0.002	0.015	-0.036	0.000
C2	1.619	2.265	-1.336	0.000	0.000	0.000	-0.065	-0.021	-0.003	0.000
C3	0.316	1.848	-1.616	0.000	0.000	0.000	0.060	0.023	-0.015	0.000
C4	-0.482	1.314	-0.616	0.000	0.000	0.000	-0.013	-0.019	0.001	0.000
C5	-0.009	1.184	0.688	0.000	0.000	0.000	-0.054	-0.023	0.079	0.000
C6	-0.860	0.558	1.767	0.000	0.000	0.000	0.225	0.460	0.301	0.000
C7	-0.636	-0.929	1.792	0.000	0.000	0.000	3.934	3.548	5.700	0.000
O8	0.078	-1.530	2.550	0.000	0.000	0.000	1.173	-0.222	1.404	0.000
O9	-1.239	-1.466	0.916	0.082	0.073	0.120	-5.665	-5.773	-8.487	0.952
C10	-1.069	-2.928	0.690	0.000	0.000	0.000	0.569	1.011	0.983	0.000
C11	-1.887	-3.430	-0.473	0.000	0.000	0.000	-0.294	0.578	-0.142	0.000
F12	-1.557	-2.828	-1.614	0.000	0.000	0.000	0.020	-0.006	-0.002	0.000
F13	-1.676	-4.742	-0.625	0.000	0.000	0.000	0.084	0.225	0.173	0.000
F14	-3.193	-3.246	-0.281	0.000	0.000	0.000	0.024	-0.014	0.011	0.000
C15	1.292	1.600	0.963	0.000	0.000	0.000	-0.001	0.010	0.006	0.000
C16	2.097	2.137	-0.032	0.000	0.000	0.000	0.022	0.008	0.008	0.000
H17	3.393	2.789	-2.169	0.000	0.000	0.000	0.013	-0.003	-0.002	0.000
H18	2.159	2.590	-3.265	0.000	0.000	0.000	0.011	0.004	0.014	0.000
H19	-0.073	1.950	-2.621	0.000	0.000	0.000	-0.001	-0.001	-0.008	0.000
H20	-1.486	0.986	-0.855	0.000	0.000	0.000	0.008	0.016	0.007	0.000
H21	-1.914	0.755	1.580	0.000	0.000	0.000	-0.007	0.007	0.002	0.000
H22	-0.589	0.945	2.746	0.000	0.000	0.000	-0.001	0.073	0.008	0.000
H23	-1.370	-3.456	1.592	0.000	0.000	0.000	0.028	0.063	-0.029	0.000
H24	-0.016	-3.122	0.494	0.000	0.000	0.000	-0.060	0.048	0.042	0.000
H25	1.682	1.503	1.968	0.000	0.000	0.000	-0.005	-0.004	-0.011	0.000
H26	3.101	2.466	0.205	0.000	0.000	0.000	0.000	-0.005	-0.004	0.000

Sum of the work: 0.952 eV. Energy above the relaxed shape: 0.820 eV